## Bond dissociation enthalpy by substituent (computed, isolated molecules, 298.15 K, from a machine-learned potential, ±2 kJ/mol)

{"substituent": "ethyl", "molecule": "CCc1ccc(C(C)C)cc1", "product": "CCc1c[c]c(C(C)C)cc1 + [H]", "bond_dissociation_enthalpy_kj_per_mol": 468}
{"substituent": "hydroxy", "molecule": "CC(C)c1ccc(O)cc1", "product": "CC(C)c1[c]cc(O)cc1 + [H]", "bond_dissociation_enthalpy_kj_per_mol": 469}
{"substituent": "acetyl", "molecule": "CC(=O)c1ccc(C(C)C)cc1", "product": "CC(=O)c1c[c]c(C(C)C)cc1 + [H]", "bond_dissociation_enthalpy_kj_per_mol": 469}
{"substituent": "phenyl", "molecule": "CC(C)c1ccc(-c2ccccc2)cc1", "product": "CC(C)c1[c]cc(-c2ccccc2)cc1 + [H]", "bond_dissociation_enthalpy_kj_per_mol": 470}
{"substituent": "vinyl", "molecule": "C=Cc1ccc(C(C)C)cc1", "product": "C=Cc1c[c]c(C(C)C)cc1 + [H]", "bond_dissociation_enthalpy_kj_per_mol": 471}

{"substituent": "methylthio", "molecule": "CSC(NN(C)C)C(=O)O", "product": "CS[CH]NN(C)C + O=[C]O", "bond_dissociation_enthalpy_kj_per_mol": 337}
{"substituent": "difluoromethyl", "molecule": "CN(C)NC(C(=O)O)C(F)F", "product": "CN(C)N[CH]C(F)F + O=[C]O", "bond_dissociation_enthalpy_kj_per_mol": 345}
{"substituent": "tert-butyl", "molecule": "CN(C)NC(C(=O)O)C(C)(C)C", "product": "CN(C)N[CH]C(C)(C)C + O=[C]O", "bond_dissociation_enthalpy_kj_per_mol": 355}
{"substituent": "H", "molecule": "CN(C)NCC(=O)O", "product": "[CH2]NN(C)C + O=[C]O", "bond_dissociation_enthalpy_kj_per_mol": 359}
{"substituent": "chloro", "molecule": "CN(C)NC(Cl)C(=O)O", "product": "CN(C)N[CH]Cl + O=[C]O", "bond_dissociation_enthalpy_kj_per_mol": 359}

{"substituent": "cyano", "molecule": "C=CNC(C#N)C(=O)O", "product": "C=CN[C](C#N)C(=O)O + [H]", "bond_dissociation_enthalpy_kj_per_mol": 306}
{"substituent": "mercapto", "molecule": "C=CNC(S)C(=O)O", "product": "C=CN[C](S)C(=O)O + [H]", "bond_dissociation_enthalpy_kj_per_mol": 322}
{"substituent": "4-(trifluoromethyl)phenyl", "molecule": "C=CNC(C(=O)O)c1ccc(C(F)(F)F)cc1", "product": "C=CN[C](C(=O)O)c1ccc(C(F)(F)F)cc1 + [H]", "bond_dissociation_enthalpy_kj_per_mol": 323}
{"substituent": "hydroxy", "molecule": "C=CNC(O)C(=O)O", "product": "C=CN[C](O)C(=O)O + [H]", "bond_dissociation_enthalpy_kj_per_mol": 323}
{"substituent": "H", "molecule": "C=CNCC(=O)O", "product": "C=CN[CH]C(=O)O + [H]", "bond_dissociation_enthalpy_kj_per_mol": 332}